Isomers, calculated (gas phase, 298.15 K, ±2 kJ/mol)

C11H14Cl2:

{"isomer": "Cc1ccc(CC[C@H](Cl)CCl)cc1", "delta_h_relative_to_the_lowest_isomer_listed_kj_per_mol": 0.0}
{"isomer": "CC[C@H](Cl)CCc1ccc(Cl)cc1", "delta_h_relative_to_the_lowest_isomer_listed_kj_per_mol": 0.9}
{"isomer": "CC(C)[C@H](Cl)Cc1ccc(Cl)cc1", "delta_h_relative_to_the_lowest_isomer_listed_kj_per_mol": 1.6}
{"isomer": "CC(C)C[C@H](Cl)c1ccc(Cl)cc1", "delta_h_relative_to_the_lowest_isomer_listed_kj_per_mol": 7.5}
{"isomer": "ClC[C@H](Cl)CCCc1ccccc1", "delta_h_relative_to_the_lowest_isomer_listed_kj_per_mol": 12.4}

C7H9F2NO:

{"isomer": "CC(=O)C[C@H](C#N)CC(F)F", "delta_h_relative_to_the_lowest_isomer_listed_kj_per_mol": 0.0}
{"isomer": "CC(=O)CC[C@H](C#N)C(F)F", "delta_h_relative_to_the_lowest_isomer_listed_kj_per_mol": 4.8}
{"isomer": "O[C@H](Cc1cc[nH]c1)C(F)F", "delta_h_relative_to_the_lowest_isomer_listed_kj_per_mol": 9.6}
{"isomer": "N#CCC[C@H](CC=O)C(F)F", "delta_h_relative_to_the_lowest_isomer_listed_kj_per_mol": 25.7}
{"isomer": "N#C[C@H]1OCCC[C@H]1C(F)F", "delta_h_relative_to_the_lowest_isomer_listed_kj_per_mol": 38.4}
{"isomer": "CC(=O)NC1=C[C@H](C(F)F)C1", "delta_h_relative_to_the_lowest_isomer_listed_kj_per_mol": 59.7}
{"isomer": "C=CCCC(=O)/N=C/C(F)F", "delta_h_relative_to_the_lowest_isomer_listed_kj_per_mol": 101.4}
{"isomer": "C#CCCNC(=O)CC(F)F", "delta_h_relative_to_the_lowest_isomer_listed_kj_per_mol": 105.7}
{"isomer": "C#CCCC(=O)NCC(F)F", "delta_h_relative_to_the_lowest_isomer_listed_kj_per_mol": 106.1}
{"isomer": "C#CCCN(C=O)CC(F)F", "delta_h_relative_to_the_lowest_isomer_listed_kj_per_mol": 147.5}
{"isomer": "C#CCCOC(=N)CC(F)F", "delta_h_relative_to_the_lowest_isomer_listed_kj_per_mol": 178.1}
{"isomer": "C#CCCC(=N)OCC(F)F", "delta_h_relative_to_the_lowest_isomer_listed_kj_per_mol": 183.1}

C10H16N8O2S:

{"isomer": "NN[C@]1(COc2nnon2)CCCc2[nH]ncc2S[C@H]1N", "delta_h_relative_to_the_lowest_isomer_listed_kj_per_mol": 0.0}
{"isomer": "NN[C@]1(COc2nnon2)CCCc2[nH]ncc2S[C@@H]1N", "delta_h_relative_to_the_lowest_isomer_listed_kj_per_mol": 0.2}